## Calculated reaction thermochemistry (gas phase, 298.15 K, machine-learned potential, ±0.03 eV)

reaction: reaction enthalpy (eV), Gibbs energy of reaction (eV), log10 K
C=C(COC=CCN)Oc1ccccc1Cl + Cl ⇌ C=C(COC=CCN)Oc1ccccc1 + ClCl: 1.237, 1.194, -20.2
CC(COC=CCN)Oc1ccccc1 ⇌ C=C(COC=CCN)Oc1ccccc1 + [H][H]: 1.292, 0.912, -15.4
C=C(COCC(O)CN)Oc1ccccc1 ⇌ C=C(COC=CCN)Oc1ccccc1 + O: 0.388, -0.110, 1.9
C=C(COCCCN)Oc1ccccc1 ⇌ C=C(COC=CCN)Oc1ccccc1 + [H][H]: 1.230, 0.826, -14.0
CCCNC(=O)c1ccc(Cl)c(C(C)(C)C)c1 + Cl ⇌ CCCNC(=O)c1cccc(C(C)(C)C)c1 + ClCl: 1.127, 1.097, -18.5
CCCNC(=O)c1cccc(C(C)(C)C)c1Cl + Cl ⇌ CCCNC(=O)c1cccc(C(C)(C)C)c1 + ClCl: 0.962, 0.934, -15.8
CCCNC(=O)c1cc([N+](=O)[O-])cc(C(C)(C)C)c1 + O ⇌ CCCNC(=O)c1cccc(C(C)(C)C)c1 + O[N+](=O)[O-]: 1.347, 1.281, -21.7
CCC(Cl)NC(=O)c1cccc(C(C)(C)C)c1 + Cl ⇌ CCCNC(=O)c1cccc(C(C)(C)C)c1 + ClCl: 1.382, 1.348, -22.8
C=CC(CC(C1CC=CCC1)[Si](C)(C)C)S(C)(=O)=O ⇌ C=CC(CC(C=C)S(C)(=O)=O)[Si](C)(C)C + C=CC=C: 1.460, 0.771, -13.0
C=CC(CC(C=C)S(C)(=O)=O)[Si](C)(C)CCl + Cl ⇌ C=CC(CC(C=C)S(C)(=O)=O)[Si](C)(C)C + ClCl: 1.040, 1.008, -17.0
C=CC(CC(C(C)Br)S(C)(=O)=O)[Si](C)(C)C ⇌ C=CC(CC(C=C)S(C)(=O)=O)[Si](C)(C)C + Br: 0.710, 0.188, -3.2
C=CC(CC(CC)S(C)(=O)=O)[Si](C)(C)C ⇌ C=CC(CC(C=C)S(C)(=O)=O)[Si](C)(C)C + [H][H]: 1.217, 0.830, -14.0
O=C1CC=CN1Cl + Cl ⇌ O=C1CC(Cl)CN1Cl: -0.583, -0.096, 1.6
O=C1CC(O)CN1Cl + Cl ⇌ O=C1CC(Cl)CN1Cl + O: -0.152, -0.179, 3.0
O=C1C(Cl)C(Cl)CN1Cl + Cl ⇌ O=C1CC(Cl)CN1Cl + ClCl: 1.072, 1.054, -17.8
O=C1C=CCN1Cl + Cl ⇌ O=C1CC(Cl)CN1Cl: -0.515, -0.054, 0.9
Cc1cccc(C)c1 + O=COC[N+](=O)[O-] ⇌ Cc1cccc(C(=O)OC[N+](=O)[O-])c1 + C: -0.497, -0.350, 5.9
Cc1cccc(C(=O)OC(Cl)[N+](=O)[O-])c1 + Cl ⇌ Cc1cccc(C(=O)OC[N+](=O)[O-])c1 + ClCl: 1.008, 0.981, -16.6
Cc1cc(C(=O)OC[N+](=O)[O-])ccc1Cl + Cl ⇌ Cc1cccc(C(=O)OC[N+](=O)[O-])c1 + ClCl: 1.296, 1.242, -21.0
Cc1cccc(C(=O)OC[N+](=O)[O-])c1[N+](=O)[O-] + O ⇌ Cc1cccc(C(=O)OC[N+](=O)[O-])c1 + O[N+](=O)[O-]: 0.995, 0.901, -15.2
CC(=O)N=Cc1ccc(N)cc1[N+](=O)[O-] + O ⇌ CC(=O)N=Cc1ccc(N)cc1 + O[N+](=O)[O-]: 1.096, 1.033, -17.5
CC(=O)N=Cc1ccc(N)cc1Cl + Cl ⇌ CC(=O)N=Cc1ccc(N)cc1 + ClCl: 1.213, 1.188, -20.1
CC(=O)NCc1ccc(N)cc1 ⇌ CC(=O)N=Cc1ccc(N)cc1 + [H][H]: 1.192, 0.830, -14.0
C=NC(C)=O + Cc1ccc(N)cc1 ⇌ CC(=O)N=Cc1ccc(N)cc1 + C: -0.606, -0.476, 8.1
CC(=O)Oc1cc(C(C)O)on1 ⇌ CC(=O)Oc1cc(C(C)=O)on1 + [H][H]: 0.636, 0.246, -4.2
CC(=O)c1cc(OC(=O)CCl)no1 + Cl ⇌ CC(=O)Oc1cc(C(C)=O)on1 + ClCl: 0.950, 0.916, -15.5
CC(=O)Oc1cc(C(C)=NO)on1 + O ⇌ CC(=O)Oc1cc(C(C)=O)on1 + NO: 0.529, 0.440, -7.4
CC(=O)Oc1noc(C(C)=O)c1Cl + Cl ⇌ CC(=O)Oc1cc(C(C)=O)on1 + ClCl: 0.996, 0.979, -16.6
CC(CF)COC=CP(C)C ⇌ C=C(CF)COC=CP(C)C + [H][H]: 1.373, 0.988, -16.7
CP(C)C=COCC(CF)CCl ⇌ C=C(CF)COC=CP(C)C + Cl: 0.627, 0.155, -2.6
C=C(COC=CP(C)C)C(F)Cl + Cl ⇌ C=C(CF)COC=CP(C)C + ClCl: 1.327, 1.281, -21.7
CP(C)C=COCC(Br)(CF)CBr ⇌ C=C(CF)COC=CP(C)C + BrBr: 1.201, 0.665, -11.2
COC1C(N)C1CC=O + [H][H] ⇌ COC1C(N)C1CCO: -0.759, -0.367, 6.2
COCC(CN)CCO ⇌ COC1C(N)C1CCO + [H][H]: 1.515, 1.152, -19.5
CCO + COC1C(C)C1N ⇌ COC1C(N)C1CCO + C: -0.206, -0.102, 1.7
COC1C(N)C1(Cl)CCO + Cl ⇌ COC1C(N)C1CCO + ClCl: 1.251, 1.230, -20.8
Nc1cc(Cc2ccc(Cl)cc2)ccn1 + Cl ⇌ Nc1cc(Cc2ccccc2)ccn1 + ClCl: 1.263, 1.229, -20.8
Nc1cc(Cc2ccccc2)c([N+](=O)[O-])cn1 + O ⇌ Nc1cc(Cc2ccccc2)ccn1 + O[N+](=O)[O-]: 1.253, 1.183, -20.0
Nc1nccc(Cc2ccccc2)c1[N+](=O)[O-] + O ⇌ Nc1cc(Cc2ccccc2)ccn1 + O[N+](=O)[O-]: 1.236, 1.138, -19.2
Cc1ccccc1 + Cc1ccnc(N)c1 ⇌ Nc1cc(Cc2ccccc2)ccn1 + C: -0.113, 0.045, -0.8
NS(=O)(=O)C1CCc2cccc([N+](=O)[O-])c21 + O ⇌ NS(=O)(=O)C1CCc2ccccc21 + O[N+](=O)[O-]: 1.273, 1.191, -20.1
NS(=O)(=O)C1c2ccccc2CC1Cl + Cl ⇌ NS(=O)(=O)C1CCc2ccccc21 + ClCl: 1.244, 1.218, -20.6
NS(=O)(=O)C1CCc2cccc(Cl)c21 + Cl ⇌ NS(=O)(=O)C1CCc2ccccc21 + ClCl: 1.253, 1.207, -20.4
NS(=O)(=O)C1CC(Cl)c2ccccc21 + Cl ⇌ NS(=O)(=O)C1CCc2ccccc21 + ClCl: 1.265, 1.242, -21.0
COc1nnc([N+](=O)[O-])cc1Cl + Cl ⇌ COc1ccc([N+](=O)[O-])nn1 + ClCl: 1.126, 1.101, -18.6
COc1cc(Cl)c([N+](=O)[O-])nn1 + Cl ⇌ COc1ccc([N+](=O)[O-])nn1 + ClCl: 0.993, 0.983, -16.6
O=[N+]([O-])c1ccc(OCCl)nn1 + Cl ⇌ COc1ccc([N+](=O)[O-])nn1 + ClCl: 1.195, 1.169, -19.8
COc1cc([N+](=O)[O-])c([N+](=O)[O-])nn1 + O ⇌ COc1ccc([N+](=O)[O-])nn1 + O[N+](=O)[O-]: 0.737, 0.677, -11.4